## Tautomers (calculated, isolated molecules, 298.15 K, machine-learned potential, ±3 kJ/mol)

tautomer A: tautomer B; ΔH (A to B) (kJ/mol); ΔG (A to B) (kJ/mol)
OC1=C(c2ccc(Cl)cc2)C(OC(F)(F)F)CO1: O=C1OCC(OC(F)(F)F)C1c1ccc(Cl)cc1; -60; -59